Isomers (calculated, gas phase, 298.15 K)

**C7H12N2O (±0.2 kcal/mol)**

{"isomer": "C=CC[C@@H]1N[C@@H]1NC(C)=O", "relative_enthalpy_kcal_per_mol": 0.0}
{"isomer": "C=CC[C@@H]1N[C@H]1NC(C)=O", "relative_enthalpy_kcal_per_mol": 0.6}

**C17H27N5O (±0.3 kcal/mol)**

{"isomer": "O[C@@H]([C@@H]1CC[C@@]23CCC[C@@H]2CN[C@@H]3C1)[C@H]1CNc2n[nH]nc2C1", "relative_enthalpy_kcal_per_mol": 0.0}
{"isomer": "O[C@@H]([C@@H]1CNc2n[nH]nc2C1)[C@@H]1CC[C@@]23CCC[C@H]2CN[C@@H]3C1", "relative_enthalpy_kcal_per_mol": 31.5}
{"isomer": "O[C@@H]([C@H]1CNc2n[nH]nc2C1)[C@H]1CC[C@@]23CCC[C@H]2CN[C@@H]3C1", "relative_enthalpy_kcal_per_mol": 33.0}

**C7H12FNO2 (±0.2 kcal/mol)**

{"isomer": "CN(C)[C@@H](O)/C=C/C(=O)CF", "relative_enthalpy_kcal_per_mol": 0.0}
{"isomer": "CN(C)[C@@H](O)/C=C\\C(=O)CF", "relative_enthalpy_kcal_per_mol": 0.4}

**C9H14N4 (±0.6 kcal/mol)**

{"isomer": "C1C[C@@H]2Cc3nn[nH]c3CC[C@H]2N1", "relative_enthalpy_kcal_per_mol": 0.0}
{"isomer": "c1n[nH]c2c1[C@@H]1NCCCC[C@@H]1N2", "relative_enthalpy_kcal_per_mol": 9.3}
{"isomer": "C(=N\\c1cn[nH]c1)/C1CCNCC1", "relative_enthalpy_kcal_per_mol": 9.6}
{"isomer": "CC(C)(C)c1nnnc2c1NCC2", "relative_enthalpy_kcal_per_mol": 17.7}
{"isomer": "NNC(N)(N)c1ccc2c(c1)CC2", "relative_enthalpy_kcal_per_mol": 22.2}

**C18H29F2NS (±0.3 kcal/mol)**

{"isomer": "C[C@@H]([C@H]1C[C@@H]2CCS[C@@H]2C1)[C@@]1(C(F)F)CCC[C@@H]2N[C@@H]2CC1", "relative_enthalpy_kcal_per_mol": 0.0}
{"isomer": "C[C@@H]([C@H]1C[C@H]2CCS[C@@H]2C1)[C@@]1(C(F)F)CCC[C@H]2N[C@H]2CC1", "relative_enthalpy_kcal_per_mol": 9.5}
{"isomer": "C[C@@H]([C@@H]1C[C@H]2CCS[C@@H]2C1)[C@]1(C(F)F)CCC[C@H]2N[C@@H]2CC1", "relative_enthalpy_kcal_per_mol": 13.5}
{"isomer": "C[C@@H]([C@@H]1C[C@@H]2CCS[C@H]2C1)[C@]1(C(F)F)CCC[C@H]2N[C@@H]2CC1", "relative_enthalpy_kcal_per_mol": 14.4}

**C7H9NO5 (±0.6 kcal/mol)**

{"isomer": "NC(=O)CC(=O)C(=O)CCC(=O)O", "relative_enthalpy_kcal_per_mol": 0.0}
{"isomer": "CC(=O)NCC(=O)C(=O)CC(=O)O", "relative_enthalpy_kcal_per_mol": 6.9}
{"isomer": "CC(=O)O/C=C/C(=O)OCC(N)=O", "relative_enthalpy_kcal_per_mol": 10.8}
{"isomer": "CC(=O)OCC(=O)C(=O)CC(N)=O", "relative_enthalpy_kcal_per_mol": 11.7}
{"isomer": "COC(=O)CC(=O)C(=O)CC(N)=O", "relative_enthalpy_kcal_per_mol": 12.6}
{"isomer": "CC(=O)CCC(=O)C(=O)C[N+](=O)[O-]", "relative_enthalpy_kcal_per_mol": 91.5}
{"isomer": "CC(=O)C/C=C\\C(=O)OC[N+](=O)[O-]", "relative_enthalpy_kcal_per_mol": 92.3}
{"isomer": "CC(=O)OCC(=O)/C=C\\C[N+](=O)[O-]", "relative_enthalpy_kcal_per_mol": 93.3}
{"isomer": "C=CO[C@@H](/C=C/[N+](=O)[O-])CC(=O)O", "relative_enthalpy_kcal_per_mol": 106.1}
{"isomer": "C=CO[C@@H](/C=C/CC(=O)O)[N+](=O)[O-]", "relative_enthalpy_kcal_per_mol": 106.1}
{"isomer": "C=C[C@@H](O/C=C\\CC(=O)O)[N+](=O)[O-]", "relative_enthalpy_kcal_per_mol": 107.0}
{"isomer": "C=C[C@@H](O/C=C/C(=O)OC)[N+](=O)[O-]", "relative_enthalpy_kcal_per_mol": 115.2}

**C9H11ClO (±0.2 kcal/mol)**

{"isomer": "C=CO[C@@H](C#CC)/C=C/CCl", "relative_enthalpy_kcal_per_mol": 0.0}
{"isomer": "C=CO[C@@H](C#CC)/C=C\\CCl", "relative_enthalpy_kcal_per_mol": 2.0}

**C11H20 (±0.2 kcal/mol)**

{"isomer": "CC(C)(C)[C@@H]1CC[C@H]1C1CC1", "relative_enthalpy_kcal_per_mol": 0.0}
{"isomer": "CC(C)(C)[C@@H]1CC[C@@H]1C1CC1", "relative_enthalpy_kcal_per_mol": 3.2}